# Reaction enthalpies from bond strengths (computed, gas phase, 298.15 K, bond dissociation enthalpies in kJ/mol, from a machine-learned potential, ±2 kJ/mol)

Cc1cnc(P(C)C)s1 + N -> CP(C)N + Cc1cncs1: ΔH 1 kJ/mol
  broken: P-C in Cc1cnc(P(C)C)s1 360, N-H in N 449
  formed: P-N in CP(C)N 343, C-H in Cc1cncs1 465

CC(=O)CNS(=O)(=O)c1cccc(CN)c1 + OO -> NCc1cccc(S(=O)(=O)O)c1 + CC(=O)CNO: ΔH -107 kJ/mol
  broken: S-N in CC(=O)CNS(=O)(=O)c1cccc(CN)c1 315, O-O in OO 210
  formed: S-O in NCc1cccc(S(=O)(=O)O)c1 371, N-O in CC(=O)CNO 261